**Bonds broken and formed, computed (gas phase, 298.15 K, bond dissociation enthalpies in kcal/mol, ±0.5 kcal/mol)**

CSC1COC(N)C1 + CCl → CN + CSC1COC(Cl)C1
Broken: N-C in CSC1COC(N)C1 88.2, C-Cl in CCl 83.6
Formed: N-C in CN 84.2, C-Cl in CSC1COC(Cl)C1 83.6
ΔH = 171.8 - 167.8 = 4.0 kcal/mol